Tautomers, computed (gas phase, 298.15 K, machine-learned potential, ±4 kJ/mol)

tautomer A	tautomer B	ΔH (A to B) (kJ/mol)	ΔG (A to B) (kJ/mol)
COC(=O)C(C(O)CO)N(C(=O)c1nn[nH]n1)c1cnon1	COC(O)=C(C(O)CO)N(C(O)=C1N=NN=N1)c1cnon1	138.4	142.3
COC(=O)C(C(O)CO)N(C(=O)c1nn[nH]n1)c1cnon1	COC(=O)C(C(O)CO)N(C(O)=C1N=NN=N1)c1cnon1	97.4	98.1
COC(=O)C(C(O)CO)N(C(=O)c1nn[nH]n1)c1cnon1	COC(O)=C(C(O)CO)N(C(=O)c1nn[nH]n1)c1cnon1	66.8	66.5
COC(=O)C(C)Oc1nsnc1OC	COC(O)=C(C)Oc1nsnc1OC	124.1	122.9
COC(=O)C(CC=O)c1ccc(C=O)nc1C#N	COC(=O)C(=CC=O)C1=C(C#N)NC(=CO)C=C1	134.4	128.6
COC(=O)C(CC=O)c1ccc(C=O)nc1C#N	COC(=O)C(C=CO)c1ccc(C=O)nc1C#N	30.2	34.2
COC(=O)C(CC=O)c1ccc(C=O)nc1C#N	COC(O)=C(C=CO)c1ccc(C=O)nc1C#N	107.1	109.1
COC(=O)C(CC=O)c1ccc(C=O)nc1C#N	COC(=O)C(=CC=O)C1=CCC(C=O)N=C1C#N	146.7	144.5
COC(=O)C(Cc1ncc([Si](C)(C)C)[nH]1)P(C)c1ccns1	COC(O)=C(Cc1nc([Si](C)(C)C)c[nH]1)P(C)c1ccns1	99.1	97.1
COC(=O)C(Cc1ncc([Si](C)(C)C)[nH]1)P(C)c1ccns1	COC(O)=C(Cc1ncc([Si](C)(C)C)[nH]1)P(C)c1ccns1	81.1	81.7
COC(=O)C(Cc1ncc([Si](C)(C)C)[nH]1)P(C)c1ccns1	COC(=O)C(Cc1nc([Si](C)(C)C)c[nH]1)P(C)c1ccns1	19.3	16.2
COC(=O)C(Cc1ncc([Si](C)(C)C)[nH]1)P(C)c1ccns1	COC(O)=C(C=C1NC=C([Si](C)(C)C)N1)P(C)c1ccns1	183.7	178.3
COC(=O)C(Cl)(NO)[Si](C)(CC(C)=O)c1ccc(F)[nH]1	C=C(O)C[Si](C)(c1ccc(F)[nH]1)C(Cl)(NO)C(=O)OC	62.3	61.3
COC(=O)C(Cl)(NO)[Si](C)(CC(C)=O)c1ccc(F)[nH]1	COC(=O)C(Cl)(NO)[Si](C)(C=C(C)O)c1ccc(F)[nH]1	48.7	46.1